# Geometry (calculated, gas phase, Å, at the energy minimum)

24
C10H8N4OS
H -1.76 -1.93 -1.61
H 5.07 -0.33 -0.05
N -2.47 -0.33 0.31
C -0.83 1.12 -0.76
C -2.79 0.79 0.86
O -3.74 1.18 1.77
H -4.00 3.23 1.26
H 2.31 -3.06 1.34
C -2.22 2.04 0.66
C 4.07 -0.74 -0.08
C -1.42 -0.12 -0.55
C -0.92 -1.33 -1.27
H -0.01 1.20 -1.45
N 1.87 -0.69 -0.99
C 3.11 -0.21 -0.93
S 0.00 -2.46 -0.18
H -0.28 -1.07 -2.10
H 3.35 0.62 -1.58
C -3.22 2.58 1.65
H -2.84 2.92 2.61
C 1.59 -1.71 -0.19
N 3.79 -1.76 0.74
N -1.23 2.28 -0.15
C 2.56 -2.24 0.68
SMILES: c1cnc(SCc2cnc3c(n2)OC3)cn1

25
C10H9F3O2S
C 1.85 -2.54 -1.90
C -3.39 0.65 1.20
F -4.24 0.98 0.24
C 2.34 -2.39 -3.23
F -3.93 0.97 2.38
C 0.04 -0.15 0.32
O -2.24 1.32 0.98
H 1.92 -3.45 -1.33
H 0.79 -2.07 0.60
H 1.55 3.24 1.98
H 2.39 -0.74 -4.68
H -0.90 3.25 1.92
H 1.55 1.39 1.95
C -0.34 2.33 1.91
H 2.82 -3.17 -3.79
O -0.48 -0.08 1.59
C 2.13 -1.13 -3.72
F -3.23 -0.67 1.19
H -1.60 0.89 2.89
C 1.28 -1.40 -1.40
H -0.13 0.72 -0.31
C 0.69 -1.24 -0.08
S 1.34 -0.13 -2.57
C 0.99 2.32 1.95
C -1.17 1.08 1.91
SMILES: C=C[C@H](O/C=C/c1cccs1)OC(F)(F)F

22
C9H8FNO3
H -0.67 1.85 1.02
C 4.14 -0.55 -1.03
C -1.99 -1.03 1.86
C 1.48 1.40 -2.64
H -2.11 -2.73 3.13
H -0.08 -0.47 1.36
H -0.44 -2.30 2.68
C -1.38 1.06 0.78
H 2.09 1.76 -3.44
C 3.08 -0.03 -1.30
F -0.66 2.49 -3.13
C 0.11 1.70 -2.39
O -1.44 0.93 -0.66
C -0.27 1.04 -1.27
N -1.03 -0.15 1.44
O -3.17 -0.75 1.85
O 0.79 0.33 -0.78
C 1.85 0.57 -1.63
H 5.07 -1.00 -0.79
H -1.52 -3.07 1.51
H -2.39 1.32 1.08
C -1.47 -2.36 2.34
SMILES: C#Cc1cc(F)c(OCNC(C)=O)o1

48
C17H28N2O
H 0.22 4.49 -0.83
C 0.24 0.19 -1.67
H 2.83 0.70 1.51
H -3.57 -4.82 -0.24
C 0.88 5.17 -0.29
N 2.19 3.12 2.51
H 0.43 1.15 1.68
C -1.03 -2.00 -1.18
H 1.12 -1.72 -1.16
H 0.40 -1.64 -2.73
H -0.15 1.92 -0.46
H -2.86 -4.43 -2.62
O 1.64 4.21 3.18
H -1.84 -1.26 -1.17
C -0.62 -1.61 1.37
C -2.21 -3.34 0.58
H 2.66 0.27 -0.18
C 2.47 2.37 0.20
H 3.53 2.54 0.02
C 0.25 -1.33 -1.70
H -3.02 -2.61 0.67
C -0.92 -2.60 0.23
H -2.11 -3.82 1.55
H -1.14 0.55 -0.06
C -2.65 -3.71 -1.84
H -1.86 -5.17 -0.50
H 0.65 5.93 2.66
H 1.13 -0.91 2.39
H -0.71 -2.19 2.29
H -1.42 -0.87 1.43
H -0.10 -3.33 0.19
H 1.96 2.58 -0.74
C -2.60 -4.37 -0.48
C -0.12 0.83 -0.33
C 0.75 -0.93 1.37
C 1.99 3.34 1.23
H 0.35 6.10 -0.13
H 1.46 -1.54 0.81
H 1.21 0.56 -2.00
H -1.34 -2.73 -3.05
H -3.47 -2.96 -1.84
H 1.74 5.37 -0.92
C 0.79 0.52 0.86
C 2.25 0.91 0.60
C 1.30 4.57 1.02
C 1.12 5.05 2.27
H -0.49 0.54 -2.41
N -1.36 -3.10 -2.11
SMILES: Cc1conc1CC[C@H]1CCC[C@H]2NCCC[C@@H]2CC1

48
C17H28N2O
H 0.36 2.99 0.26
C 2.54 -1.65 0.37
H 3.03 -0.05 -3.05
N -2.09 -1.86 1.80
H 0.89 -0.55 -0.35
H 2.34 0.20 2.09
H -3.84 -3.13 -0.58
H -4.26 0.54 -0.83
H 2.15 1.58 1.05
N 2.60 -0.52 -2.26
H 0.10 0.91 -1.97
H 3.55 -1.46 0.76
H -5.40 -0.81 -0.88
H 3.18 -3.45 -0.66
O -2.47 -2.89 0.94
H 1.99 -2.15 1.16
C 0.30 0.75 1.74
H 2.46 1.98 -2.47
C 1.74 0.60 1.27
C 3.31 -1.77 -2.00
H -1.89 2.45 1.89
C -4.74 -0.24 -0.23
C 2.63 -2.53 -0.87
C -2.83 -0.83 1.48
C -0.24 2.26 -0.30
C -3.73 -1.13 0.41
H -0.03 -0.20 2.18
C 0.52 1.84 -1.58
C -3.44 -2.43 0.14
H -2.04 0.30 3.08
H -1.13 2.80 -0.62
H -5.35 0.26 0.52
H 3.32 -2.37 -2.91
C 2.62 0.37 -1.10
H -2.75 1.80 0.51
H 3.66 0.54 -0.76
H -3.63 0.82 2.55
C -0.71 1.14 0.65
H 1.63 -2.81 -1.19
H -0.92 0.26 0.03
C 2.04 1.73 -1.50
C -2.04 1.55 1.30
C 1.88 -0.32 0.04
C -2.66 0.47 2.20
H 0.26 1.50 2.53
H 4.36 -1.59 -1.71
H 2.42 2.50 -0.82
H 0.30 2.60 -2.33
SMILES: Cc1conc1CC[C@H]1CCC[C@@H]2NCCC[C@H]2CC1

39
C13H15F3N6O2
C -0.14 3.22 0.20
C 1.68 -2.00 0.43
C 1.18 -3.92 -1.10
H -0.36 5.07 -2.33
H 1.80 -0.24 1.67
N -1.49 3.34 -0.03
H -0.78 2.25 2.79
N -1.64 4.10 -1.06
O -2.06 -0.65 -0.61
H 2.45 -2.58 0.95
H 0.26 0.28 -0.19
C 0.59 2.51 1.18
F -3.85 -1.29 0.55
C -3.27 -1.24 -0.65
N -0.86 0.55 1.62
N 2.59 3.26 0.23
O -0.40 -2.19 -0.76
H -1.51 -1.90 0.95
C 1.96 3.94 -0.71
F -3.22 -2.49 -1.11
C -0.09 1.64 2.20
H 2.16 -1.50 -0.42
H -0.00 -3.41 -2.77
C 1.06 -0.98 1.36
H 2.58 4.47 -1.41
C -1.05 -1.33 0.13
C 0.62 -2.94 -0.12
H 0.68 -1.47 2.27
H 1.97 -4.55 -0.71
H 0.17 -3.49 0.72
C 0.79 -4.04 -2.37
H -1.67 0.94 1.14
N -0.42 4.48 -1.52
H 1.25 -4.76 -3.02
H 0.67 1.26 2.87
C 0.56 3.94 -0.75
F -4.03 -0.53 -1.45
C -0.11 -0.28 0.68
N 1.91 2.54 1.16
SMILES: C=C[C@H]1CC[C@H](NCc2nncc3[nH]nnc23)[C@@H](OC(F)(F)F)O1